A distorted molecule, computed positions (Å), relaxed positions (Å), forces (eV/Å, ±0.009) and work on the way back, half of force times distance (eV). Atoms in the order of the SMILES, hydrogens last

# CC(C)(C)CC(=O)OC(F)(F)F

Positions:
C1 1.315 -0.841 0.030
C2 -0.190 -1.054 0.287
C3 -0.844 -1.570 -0.969
C4 -0.320 -1.971 1.472
C5 -0.852 0.288 0.723
C6 -0.620 1.348 -0.304
O7 -1.218 1.517 -1.324
O8 0.417 2.182 0.083
C9 0.780 3.222 -0.782
F10 -0.149 4.063 -0.989
F11 1.810 3.840 -0.148
F12 1.222 2.719 -1.955
H13 1.511 -0.178 -0.842
H14 1.757 -1.824 -0.228
H15 1.807 -0.405 0.833
H16 -0.392 -2.586 -1.227
H17 -0.720 -0.930 -1.790
H18 -1.907 -1.813 -0.753
H19 0.166 -1.642 2.353
H20 0.116 -2.976 1.214
H21 -1.383 -2.160 1.714
H22 -0.401 0.616 1.667
H23 -1.922 0.148 0.805

Relaxed positions:
C1 1.324 -0.840 0.016
C2 -0.163 -1.043 0.300
C3 -0.851 -1.618 -0.935
C4 -0.331 -2.008 1.470
C5 -0.822 0.292 0.714
C6 -0.628 1.372 -0.306
O7 -1.230 1.526 -1.322
O8 0.418 2.205 0.086
C9 0.801 3.200 -0.770
F10 -0.167 4.071 -0.995
F11 1.808 3.833 -0.191
F12 1.222 2.720 -1.932
H13 1.483 -0.196 -0.850
H14 1.795 -1.800 -0.195
H15 1.833 -0.391 0.870
H16 -0.400 -2.576 -1.197
H17 -0.761 -0.953 -1.793
H18 -1.913 -1.783 -0.748
H19 0.172 -1.634 2.363
H20 0.098 -2.980 1.222
H21 -1.385 -2.155 1.708
H22 -0.410 0.622 1.666
H23 -1.896 0.140 0.822

Forces:
C1 -0.787 -0.754 -2.431
C2 0.911 1.307 0.307
C3 -0.411 -3.175 1.211
C4 -0.976 -2.389 -0.923
C5 0.768 -0.004 -0.243
C6 -0.302 0.493 -0.181
O7 0.004 -0.156 0.031
O8 0.269 0.684 -0.377
C9 2.195 -2.044 0.803
F10 -1.289 1.151 -0.340
F11 -0.845 -0.508 -0.833
F12 -0.194 0.608 0.910
H13 -0.282 -0.416 0.414
H14 -0.070 0.515 0.289
H15 0.897 0.591 1.671
H16 -0.361 1.274 0.210
H17 -0.074 0.891 -1.050
H18 0.467 0.470 -0.413
H19 0.537 0.613 0.736
H20 -0.355 0.838 0.237
H21 0.393 0.127 -0.055
H22 -0.298 -0.106 -0.141
H23 -0.195 -0.010 0.167

Work:
C1 0.013
C2 0.021
C3 0.098
C4 0.050
C5 0.013
C6 0.007
O7 -0.001
O8 0.007
C9 0.050
F10 0.017
F11 0.021
F12 0.011
H13 0.006
H14 0.010
H15 0.047
H16 0.011
H17 -0.007
H18 0.005
H19 0.008
H20 0.002
H21 0.000
H22 0.001
H23 -0.001

Sum of the work: 0.390 eV. Energy above the relaxed shape: 0.388 eV